A distorted molecule, calculated positions (pm), relaxed positions (pm), forces (nN, ±0.014) and work on the way back, half of force times distance (zJ). Atoms in the order of the SMILES, hydrogens last

## CC(=O)CCSC(=O)CC(=O)O

atom  x (pm)  y (pm)  z (pm)  x0 (pm)  y0 (pm)  z0 (pm)  Fx (nN)  Fy (nN)  Fz (nN)  work (zJ)
C1    -175.2  -173.4  -146.4  -175.9   -175.9   -141.7   1.964    -0.018   4.211    9
C2    -27.6   -169.2  -170.2  -27.2    -168.3   -160.9   -2.028   0.063    9.134    42
O3    23.4    -148.7  -272.0  23.9     -148.6   -268.9   3.121    0.843    -6.437   -9
C4    57.6    -185.8  -35.9   57.5     -185.7   -36.2    -1.523   6.549    -2.503   1
C5    189.0   -114.8  -44.2   190.1    -112.5   -45.8    -2.026   2.539    -1.661   3
S6    165.5   67.8    -63.5   164.7    66.1     -56.5    0.124    -0.873   2.492    9
C7    123.2   97.8    118.1   115.1    96.3     109.7    -1.485   5.499    -10.777  47
O8    128.0   18.7    199.1   121.3    15.2     198.8    1.014    -6.638   7.351    7
C9    58.5    231.7   130.7   57.0     234.4    130.1    1.760    3.102    -3.051   4
C10   -87.0   233.8   113.6   -92.9    229.5    112.5    -4.988   -2.103   -0.303   19
O11   -157.9  139.1   82.6    -156.5   133.4    78.5     1.788    1.173    0.244    -3
O12   -144.6  354.0   139.6   -148.2   349.0    139.4    -2.796   -0.462   -1.108   6
H13   -227.2  -173.1  -232.1  -226.4   -179.1   -237.7   -2.878   -0.459   -5.036   14
H14   -211.0  -89.7   -87.8   -207.0   -87.3    -85.8    0.717    0.854    0.289    3
H15   -199.8  -257.0  -83.1   -202.4   -262.9   -81.6    -0.145   -0.966   0.028    3
H16   76.2    -282.1  -26.8   75.5     -293.0   -24.3    1.209    -7.683   0.838    42
H17   8.0     -152.4  52.8    2.1      -153.3   51.9     -1.317   0.219    0.423    4
H18   252.2   -128.8  37.2    252.7    -132.4   40.7     1.431    -0.508   2.418    6
H19   238.6   -143.5  -131.7  242.9    -139.4   -137.0   1.425    -0.625   -2.134   7
H20   96.4    310.1   54.2    97.3     306.4    58.8     -0.340   -2.184   1.979    8
H21   81.4    265.3   226.8   79.6     268.8    230.8    0.506    1.522    2.588    7
H22   -245.3  342.8   117.4   -243.2   339.2    125.4    4.468    0.154    1.015    8

Sum of the work: 240 zJ. Energy above the relaxed shape: 234 zJ